Reaction enthalpies from bond strengths (calculated, gas phase, 298.15 K, bond dissociation enthalpies in kJ/mol, from a machine-learned potential, ±2 kJ/mol)

CC(=O)OC[SiH2]C(C)=O + O -> CC(=O)[SiH2]CO + CC(=O)O
Broken: C-O in CC(=O)OC[SiH2]C(C)=O 352.6, O-H in O 496.4
Formed: C-O in CC(=O)[SiH2]CO 370.4, O-H in CC(=O)O 457.3
ΔH = 849.0 - 827.7 = 21.3 kJ/mol

CC(=O)NCC=Cc1cccc(F)c1 + [H][H] -> Fc1ccccc1 + C=CCNC(C)=O
Broken: C-C in CC(=O)NCC=Cc1cccc(F)c1 488.8, H-H in [H][H] 435.4
Formed: C-H in Fc1ccccc1 472.6, C-H in C=CCNC(C)=O 464.6
ΔH = 924.2 - 937.2 = -13.0 kJ/mol